## Proton affinities (computed, isolated molecules, 298.15 K, machine-learned potential, ±2 kJ/mol)

### CC(=O)OC(O)C(=O)OCN

ion formed: atom | proton affinity (kJ/mol)
CC(=O)OC(O)C(=O)OC[NH3+]: N | 901.0
CC(=O)OC(O)C(=[OH+])OCN: O | 850.1

### C1CCN(CCc2nnsn2)C2CSCCC2C1

C1CC[NH+](CCc2nnsn2)C2CSCCC2C1: N | 983.6
C1CCN(CCc2nnsn2)C2C[SH+]CCC2C1: S | 878.7
C1CCN(CCc2n[nH+]sn2)C2CSCCC2C1: N | 847.2

### CC(=O)NCN(C)C=O

CC(=[OH+])NCN(C)C=O: O | 928.1
CC(=O)NCN(C)C=[OH+]: O | 927.7